**Geometry (calculated, gas phase, Å, at the energy minimum)**

32
C12H12N4O3S
S -0.26 -0.11 -4.23
H 1.31 -2.03 4.36
H 2.47 -1.90 0.82
C -1.35 1.28 -4.57
N 1.18 -1.26 3.72
H -1.80 2.51 0.15
C -0.78 0.83 -1.67
C -0.15 -0.08 -2.48
N 2.17 -3.15 -0.77
N -1.60 2.49 2.86
C 0.88 -1.18 -0.56
C -1.04 1.60 1.93
H -0.91 2.21 -4.23
O -1.80 3.78 2.30
C -0.62 0.74 -0.26
C -1.22 1.70 0.58
H 3.30 -4.63 -0.76
H -1.46 1.31 -5.65
C 0.15 -0.35 1.74
H 0.99 -0.35 4.10
C 0.71 -1.06 -1.92
C 1.90 -2.12 -0.08
H -0.99 2.59 3.65
O 3.24 -3.85 -0.20
H -2.74 3.93 2.44
H 1.28 -1.70 -2.57
C 0.15 -0.30 0.32
C 0.62 -1.56 2.53
H -2.33 1.13 -4.11
O 0.47 -2.69 2.11
N -0.38 0.58 2.51
H -1.39 1.63 -2.06
SMILES: CSc1cc(/C=N/O)c2c(C(N)=O)nc(NO)cc2c1

15
C5H5N3OS
H -3.79 0.23 1.69
N -0.85 -0.70 -0.67
H 1.35 1.14 1.10
C 1.72 -0.02 -0.66
S -1.51 0.69 1.50
N 1.24 -0.83 -1.62
N -0.03 -1.16 -1.61
C -3.04 -0.09 0.97
H -2.94 -1.17 1.00
H -3.31 0.23 -0.03
C 3.18 0.28 -0.76
H 3.69 -0.20 -1.60
O 3.75 1.00 0.03
C -0.40 0.11 0.29
C 0.94 0.49 0.34
SMILES: CSc1cc(C=O)nnn1

37
C15H20OS
C 0.71 2.95 3.59
H -2.30 -1.19 -0.34
H -0.63 0.58 3.49
H 0.69 3.99 3.26
S -1.17 -1.57 1.76
H 2.87 2.87 3.58
C -0.28 -0.06 1.48
H 1.11 -1.30 -3.90
H -1.87 -3.39 -4.43
C -0.15 -2.84 -3.05
H 1.48 1.68 -0.83
H -0.84 -2.94 -2.20
C 2.05 2.69 4.28
H 0.13 -1.76 -0.60
H -0.30 -3.13 -5.21
H -0.93 -0.70 -5.17
H -3.16 -0.43 1.03
C -0.16 0.83 2.54
O 2.12 1.39 4.83
H -0.09 2.81 4.31
H 2.17 3.37 5.12
H -1.92 -0.99 -3.73
H 1.64 3.26 1.04
C -2.60 -1.30 0.70
C 0.23 -0.72 -0.88
H -3.23 -2.19 0.80
C 0.26 -0.38 -2.18
H 2.00 0.76 4.11
C -0.93 -2.83 -4.38
C -1.02 -1.29 -4.27
H 0.66 -3.54 -2.93
C 0.31 0.23 0.24
C 1.10 2.33 1.17
C 0.99 1.45 0.11
C 0.19 -1.36 -3.30
C 0.53 2.04 2.41
H 0.32 0.66 -2.46
SMILES: CSc1cc(CCO)ccc1/C=C/C1CCC1

37
C15H20OS
C 0.69 0.38 0.16
H -3.89 2.85 1.48
C 0.69 -4.64 -0.29
H 0.51 -4.56 0.78
C -2.09 3.88 0.78
H 0.63 3.62 1.35
C -1.28 2.60 1.08
C 1.28 -0.18 -0.99
H -1.64 1.77 0.48
H -1.27 -3.93 -0.80
C 1.06 1.74 0.60
C -0.23 -3.67 -1.04
H -1.23 -2.27 1.08
H 1.39 -1.92 -2.27
C -0.53 -1.69 0.49
H 2.24 -0.60 -3.84
C -0.21 -0.40 0.88
H -3.51 4.23 2.52
H 2.26 -3.50 -0.33
H -1.37 3.12 3.21
H -2.23 1.60 2.89
H 2.11 1.98 0.56
C 3.02 -0.29 -3.15
C 0.04 -2.25 -0.65
S 2.39 0.84 -1.90
C -1.97 2.57 2.47
H -1.53 4.76 1.08
H -0.64 0.02 1.78
C 0.21 2.68 1.02
C 0.95 -1.48 -1.38
H -2.47 4.01 -0.23
H 0.49 -5.66 -0.60
H 3.50 -1.15 -2.70
H 3.77 0.28 -3.70
H -0.09 -3.80 -2.11
O 2.06 -4.41 -0.59
C -3.09 3.45 1.88
SMILES: CSc1cc(CCO)ccc1/C=C\C1CCC1